# Enthalpies of homolysis (calculated, isolated molecules, 298.15 K, some bonds left out, from a machine-learned potential, ±2 kJ/mol)

## C#CCC(=O)CO[N+](=O)[O-]

bond: radicals formed | enthalpy of homolysis (kJ/mol)
- C-C: [C]#C + [CH2]C(=O)CO[N+](=O)[O-] | 493.1
- C-C: C#C[CH2] + O=[C]CO[N+](=O)[O-] | 305.9
- C-C: C#CC[C]=O + [CH2]O[N+](=O)[O-] | 346.0
- C-O: C#CCC([CH2])=O + [O][N+](=O)[O-] | 309.6
- C-H: [C]#CCC(=O)CO[N+](=O)[O-] + [H] | 560.7
- C-H: C#C[CH]C(=O)CO[N+](=O)[O-] + [H] | 352.5
- N-O: C#CCC(=O)C[O] + O=[N+][O-] | 168.8

## C#CCCC(=O)CCN

- C-C: [C]#C + [CH2]CC(=O)CCN | 523.6
- C-C: C#C[CH2] + [CH2]C(=O)CCN | 307.1
- C-C: C#CC[CH2] + NCC[C]=O | 357.6
- C-C: C#CCC[C]=O + [CH2]CN | 360.0
- C-C: C#CCCC([CH2])=O + [CH2]N | 327.3
- C-N: C#CCCC(=O)C[CH2] + [NH2] | 363.6
- C-H: [C]#CCCC(=O)CCN + [H] | 557.6
- C-H: C#C[CH]CC(=O)CCN + [H] | 374.3
- C-H: C#CC[CH]C(=O)CCN + [H] | 390.1
- C-H: C#CCCC(=O)[CH]CN + [H] | 391.3
- C-H: C#CCCC(=O)C[CH]N + [H] | 396.8
- N-H: C#CCCC(=O)CC[NH] + [H] | 422.1